Isomers of C11H13NO2 (computed, isolated molecules, 298.15 K, ±3 kJ/mol):

isomer: relative enthalpy (kJ/mol)
- CC/C=N/OC(=O)Cc1ccccc1: 106.2
- CCC(=O)O/N=C/c1ccc(C)cc1: 84.2
- O=C(Cc1ccncc1)OCC1CC1: 51.8
- C=CCCC(=O)OCc1ccncc1: 27.8
- C=CCCOC(=O)Cc1ccncc1: 23.6
- C=CCC(=O)OCc1ccc(N)cc1: 0.0